Bond dissociation enthalpies, calculated (gas phase, 298.15 K, ±2 kJ/mol)

CC(=O)Nc1ccc2cccc(S)c2c1

bond: radicals formed; bond dissociation enthalpy (kJ/mol)
C-H: CC(=O)Nc1ccc2[c]ccc(S)c2c1 + hydrogen atom, [H]; 474
C-H: CC(=O)Nc1c[c]c2cccc(S)c2c1 + hydrogen atom, [H]; 474
C-H: CC(=O)Nc1[c]cc2cccc(S)c2c1 + hydrogen atom, [H]; 473
C-H: CC(=O)Nc1ccc2c[c]cc(S)c2c1 + hydrogen atom, [H]; 473
C-H: CC(=O)Nc1ccc2cc[c]c(S)c2c1 + hydrogen atom, [H]; 472
C-H: CC(=O)Nc1[c]c2c(S)cccc2cc1 + hydrogen atom, [H]; 463
C-N: CC([NH])=O + Sc1cccc2cc[c]cc12; 461
C-H: [CH2]C(=O)Nc1ccc2cccc(S)c2c1 + hydrogen atom, [H]; 409
N-H: CC(=O)[N]c1ccc2cccc(S)c2c1 + hydrogen atom, [H]; 396
C-S: CC(=O)Nc1ccc2ccc[c]c2c1 + sulfanyl radical, [SH]; 369
C-C: methyl radical, [CH3] + O=[C]Nc1ccc2cccc(S)c2c1; 369
C-N: acetyl radical, C[C]=O + [NH]c1ccc2cccc(S)c2c1; 342
S-H: CC(=O)Nc1ccc2cccc([S])c2c1 + hydrogen atom, [H]; 325

CC(=O)C=CC(C)(C)C

C-H: CC(=O)[C]=CC(C)(C)C + hydrogen atom, [H]; 455
C-H: CC(=O)C=[C]C(C)(C)C + hydrogen atom, [H]; 449
C-H: [CH2]C(C)(C)C=CC(C)=O + hydrogen atom, [H]; 428
C-C: [CH]=CC(C)=O + tert-butyl radical, C[C](C)C; 413
C-C: acetyl radical, C[C]=O + [CH]=CC(C)(C)C; 403
C-H: [CH2]C(=O)C=CC(C)(C)C + hydrogen atom, [H]; 403
C-C: methyl radical, [CH3] + CC(C)(C)C=C[C]=O; 351
C-C: C[C](C)C=CC(C)=O + methyl radical, [CH3]; 292

C=CCc1ccc(P(C)C)o1

C-H: C=CCc1[c]cc(P(C)C)o1 + hydrogen atom, [H]; 501
C-H: C=CCc1c[c]c(P(C)C)o1 + hydrogen atom, [H]; 500
C-H: [CH]=CCc1ccc(P(C)C)o1 + hydrogen atom, [H]; 466
C-H: C=[C]Cc1ccc(P(C)C)o1 + hydrogen atom, [H]; 453
C-H: [CH2]P(C)c1ccc(CC=C)o1 + hydrogen atom, [H]; 412
C-C: allyl radical, [CH2]C=C + CP(C)c1cc[c]o1; 403
C-P: C=CCc1cc[c]o1 + C[P]C; 398
C-C: vinyl radical, [CH]=C + [CH2]c1ccc(P(C)C)o1; 354
C-H: C=C[CH]c1ccc(P(C)C)o1 + hydrogen atom, [H]; 317
C-P: C=CCc1ccc([P]C)o1 + methyl radical, [CH3]; 291

CC(COC(F)(F)F)C1(NO)CCCCCC1

C-F: CC(CO[C](F)F)C1(NO)CCCCCC1 + fluorine atom, [F]; 537
C-O: CC(C[O])C1(NO)CCCCCC1 + F[C](F)F; 436
C-H: [CH2]C(COC(F)(F)F)C1(NO)CCCCCC1 + hydrogen atom, [H]; 421
C-O: [CH2]C(C)C1(NO)CCCCCC1 + [O]C(F)(F)F; 410
C-H: CC(COC(F)(F)F)C1(NO)CC[CH]CCC1 + hydrogen atom, [H]; 409
C-H: CC([CH]OC(F)(F)F)C1(NO)CCCCCC1 + hydrogen atom, [H]; 406
C-H: CC(COC(F)(F)F)C1(NO)C[CH]CCCC1 + hydrogen atom, [H]; 404
C-H: CC(COC(F)(F)F)C1(NO)[CH]CCCCC1 + hydrogen atom, [H]; 402
C-H: C[C](COC(F)(F)F)C1(NO)CCCCCC1 + hydrogen atom, [H]; 398
C-C: C[CH]C1(NO)CCCCCC1 + [CH2]OC(F)(F)F; 370
C-C: methyl radical, [CH3] + ONC1([CH]COC(F)(F)F)CCCCCC1; 361
N-H: CC(COC(F)(F)F)C1([N]O)CCCCCC1 + hydrogen atom, [H]; 340
C-C: C[CH]COC(F)(F)F + ON[C]1CCCCCC1; 332
O-H: CC(COC(F)(F)F)C1(N[O])CCCCCC1 + hydrogen atom, [H]; 308
C-N: CC(COC(F)(F)F)[C]1CCCCCC1 + [NH]O; 272
N-O: CC(COC(F)(F)F)C1([NH])CCCCCC1 + hydroxyl radical, [OH]; 263

CC(C)Nc1cnc[nH]1

C-H: CC(C)Nc1[c]nc[nH]1 + hydrogen atom, [H]; 491
C-H: CC(C)Nc1cn[c][nH]1 + hydrogen atom, [H]; 484
C-N: CC(C)[NH] + [c]1cnc[nH]1; 443
C-H: [CH2]C(C)Nc1cnc[nH]1 + hydrogen atom, [H]; 428
C-H: C[C](C)Nc1cnc[nH]1 + hydrogen atom, [H]; 385
C-C: methyl radical, [CH3] + C[CH]Nc1cnc[nH]1; 351
N-H: CC(C)[N]c1cnc[nH]1 + hydrogen atom, [H]; 328
N-H: CC(C)NC1=CN=C[N]1 + hydrogen atom, [H]; 322
C-N: isopropyl radical, C[CH]C + [NH]c1cnc[nH]1; 262

C#CCC(=O)NCSC

C-H: [C]#CCC(=O)NCSC + hydrogen atom, [H]; 559
C-C: [C]#C + [CH2]C(=O)NCSC; 510
N-H: C#CCC(=O)[N]CSC + hydrogen atom, [H]; 459
C-N: C#CC[C]=O + CSC[NH]; 418
C-H: C#CCC(=O)NCS[CH2] + hydrogen atom, [H]; 395
C-N: C#CCC([NH])=O + [CH2]SC; 384
C-H: C#CCC(=O)N[CH]SC + hydrogen atom, [H]; 383
C-H: C#C[CH]C(=O)NCSC + hydrogen atom, [H]; 362
C-C: C#C[CH2] + CSCN[C]=O; 324
C-S: C#CCC(=O)NC[S] + methyl radical, [CH3]; 315
C-S: C#CCC(=O)N[CH2] + C[S]; 282